# Conformers, computed (gas phase, atoms numbered as in the SMILES, hydrogens last, ±0.1 kcal/mol)

## OC[C@@H]1C=N1

conformer: shape | relative energy (kcal/mol)
1: H6-O1-C2-C3 57°; O1-C2-C3-C4 17° | 0.00
2: H6-O1-C2-C3 -54°; O1-C2-C3-C4 135° | 0.23
3: H6-O1-C2-C3 -170°; O1-C2-C3-C4 -89° | 2.02

## CSc1cnn(C(F)(F)F)c1

1: C1-S2-C3-C4 180°; N5-N6-C7-F8 60° | 0.00
2: C1-S2-C3-C4 0°; N5-N6-C7-F8 180° | 0.52

## CC(C)c1cnnc(C(=O)OCNO)n1

1: C1-C2-C4-C5 -118°; N7-C8-C9-O10 0°; C8-C9-O11-C12 -179°; C9-O11-C12-N13 70°; O11-C12-N13-O14 57° | 0.00
2: C1-C2-C4-C5 -60°; N7-C8-C9-O10 147°; C8-C9-O11-C12 179°; C9-O11-C12-N13 69°; O11-C12-N13-O14 57° | 0.23
3: C1-C2-C4-C5 120°; N7-C8-C9-O10 -6°; C8-C9-O11-C12 -179°; C9-O11-C12-N13 178°; O11-C12-N13-O14 -64° | 1.49
4: C1-C2-C4-C5 121°; N7-C8-C9-O10 -1°; C8-C9-O11-C12 -179°; C9-O11-C12-N13 179°; O11-C12-N13-O14 -63° | 1.52
5: C1-C2-C4-C5 64°; N7-C8-C9-O10 155°; C8-C9-O11-C12 172°; C9-O11-C12-N13 -165°; O11-C12-N13-O14 59° | 1.82

## CC(=O)OCC(=O)C[C@@H](O)C1CCC1

1: C1-C2-O4-C5 -175°; C2-O4-C5-C6 70°; O4-C5-C6-O7 12°; C5-C6-C8-C9 -176°; C6-C8-C9-O10 59°; hydrogen bond O10-H···O7 2.15 Å | 0.00
2: C1-C2-O4-C5 -174°; C2-O4-C5-C6 65°; O4-C5-C6-O7 20°; C5-C6-C8-C9 72°; C6-C8-C9-O10 56°; hydrogen bond O10-H···O3 2.01 Å | 0.18
3: C1-C2-O4-C5 -173°; C2-O4-C5-C6 73°; O4-C5-C6-O7 2°; C5-C6-C8-C9 76°; C6-C8-C9-O10 -76° | 0.94
4: C1-C2-O4-C5 -178°; C2-O4-C5-C6 -78°; O4-C5-C6-O7 174°; C5-C6-C8-C9 -176°; C6-C8-C9-O10 59°; hydrogen bond O10-H···O7 2.12 Å | 1.40
5: C1-C2-O4-C5 173°; C2-O4-C5-C6 -74°; O4-C5-C6-O7 -1°; C5-C6-C8-C9 -151°; C6-C8-C9-O10 -63°; hydrogen bond O10-H···O7 2.04 Å | 1.60

## CN[C@@H]1C[C@](S)(C=O)C(C)(C)[C@@]1(/C=N/O)OC/C=N\O

1: C1-N2-C3-C4 -67°; C4-C5-S6-H28 180°; C4-C5-C7-O8 8°; C9-C12-C13-N14 -102°; C13-N14-O15-H37 -175°; hydrogen bond N2-H···N14 2.21 Å | 0.00
2: C1-N2-C3-C4 -67°; C4-C5-S6-H28 -68°; C4-C5-C7-O8 24°; C9-C12-C13-N14 -96°; C13-N14-O15-H37 -176°; hydrogen bond N2-H···N14 2.21 Å | 0.31
3: C1-N2-C3-C4 -71°; C4-C5-S6-H28 -68°; C4-C5-C7-O8 7°; C9-C12-C13-N14 103°; C13-N14-O15-H37 -177° | 1.11
4: C1-N2-C3-C4 -67°; C4-C5-S6-H28 -120°; C4-C5-C7-O8 129°; C9-C12-C13-N14 -107°; C13-N14-O15-H37 179°; hydrogen bond N2-H···N14 2.23 Å | 1.74
5: C1-N2-C3-C4 -66°; C4-C5-S6-H28 -175°; C4-C5-C7-O8 2°; C9-C12-C13-N14 -137°; C13-N14-O15-H37 -178°; hydrogen bond N2-H···N14 2.22 Å | 3.13